# Geometry, computed (isolated molecules, Å, at the energy minimum)

## C[C@]12NCN[C@@](O)(CCO)[C@H]1[C@@H]2O, C8H16N2O3

29
C8H16N2O3
C -1.7308 1.2168 -2.1178
C -1.3654 0.2127 -1.0598
N -2.4398 -0.1156 -0.1445
C -2.0780 0.1200 1.2335
N -0.8448 -0.5940 1.5805
C 0.3098 0.0274 0.9804
O 0.5092 1.3018 1.6016
C 1.5298 -0.8634 1.2155
C 2.7978 -0.3884 0.5275
O 3.1988 0.9255 0.9321
C 0.0432 0.2360 -0.4969
C -0.3793 -0.8835 -1.3868
O 0.2508 -0.9380 -2.6350
H -2.0321 2.1520 -1.6483
H -0.8933 1.4097 -2.7852
H -2.5737 0.8515 -2.7062
H -2.6967 -1.0882 -0.2522
H -2.8757 -0.2457 1.8762
H -1.9729 1.1973 1.3810
H -0.7120 -0.5974 2.5852
H 1.3946 1.5964 1.3516
H 1.2969 -1.8651 0.8515
H 1.6923 -0.9345 2.2952
H 2.6458 -0.3274 -0.5482
H 3.6077 -1.0973 0.7068
H 3.5581 0.8662 1.8196
H 0.6988 0.9557 -0.9699
H -0.5643 -1.8439 -0.9145
H -0.3753 -1.2867 -3.2730

Rotational constants (GHz): 1.126, 0.661, 0.519

## NCNC(=S)Nc1ccccc1, C8H11N3S

23
C8H11N3S
N 0.5893 -3.0556 -0.5157
C -0.7880 -2.8949 -0.9741
N -0.8797 -1.7907 -1.8997
C -0.8069 -0.4701 -1.5277
S -1.4548 0.7013 -2.5095
N -0.1493 -0.2934 -0.3559
C 0.1187 0.9072 0.3313
C -0.7837 1.9665 0.3957
C -0.4602 3.0926 1.1430
C 0.7430 3.1724 1.8352
C 1.6329 2.1061 1.7800
C 1.3238 0.9794 1.0302
H 1.1849 -3.3235 -1.2886
H 0.6464 -3.7779 0.1902
H -1.1844 -3.7678 -1.4951
H -1.4030 -2.7147 -0.0883
H -1.4311 -1.9213 -2.7295
H 0.4072 -1.0945 -0.0701
H -1.7172 1.9102 -0.1392
H -1.1626 3.9132 1.1856
H 0.9836 4.0539 2.4118
H 2.5721 2.1505 2.3130
H 2.0190 0.1511 0.9774

Rotational constants (GHz): 1.341, 0.519, 0.393

## Oc1ccc(Cl)c(C(F)(F)F)c1C(F)F, C8H4ClF5O

19
C8H4ClF5O
O 1.0016 0.9681 -2.4384
C 0.9245 0.4437 -1.1961
C 2.1514 0.1695 -0.5960
C 2.2029 -0.3780 0.6651
C 1.0286 -0.6177 1.3707
Cl 1.1948 -1.3621 2.9216
C -0.2106 -0.2959 0.8166
C -1.4403 -0.4587 1.6917
F -1.7582 -1.7460 1.8562
F -1.2528 0.0744 2.8970
F -2.5243 0.1497 1.1935
C -0.2725 0.1896 -0.5089
C -1.5842 0.4311 -1.2156
F -1.4593 0.1302 -2.5534
F -1.9276 1.7408 -1.1617
H 0.1357 0.9759 -2.8549
H 3.0513 0.3766 -1.1555
H 3.1482 -0.6262 1.1235
H -2.4090 -0.1650 -0.8554

Rotational constants (GHz): 0.766, 0.468, 0.321

## CSc1c(O)[nH]c(B(O)O)c1C(=O)OCO, C7H10BNO6S

26
C7H10BNO6S
C -0.7392 -2.8041 -1.5800
S -0.5496 -1.2202 -2.4307
C -0.8981 -0.0889 -1.1499
C -2.0931 0.5962 -1.1350
O -3.1489 0.5089 -1.9523
N -2.0991 1.4699 -0.1065
C -0.9171 1.3994 0.5964
B -0.7450 2.3367 1.8311
O 0.3522 2.4026 2.6067
O -1.8322 3.1310 2.0861
C -0.1448 0.4314 -0.0393
C 1.1810 0.0271 0.4096
O 1.8109 0.5502 1.3209
O 1.6784 -1.0063 -0.2721
C 2.9771 -1.4460 0.1775
O 3.9669 -0.5263 -0.0879
H -1.7330 -2.8946 -1.1503
H 0.0190 -2.8964 -0.8078
H -0.5934 -3.5794 -2.3294
H -2.9134 -0.1551 -2.6169
H -2.8496 2.0963 0.1318
H 1.0321 1.7851 2.2838
H -1.6832 3.6987 2.8447
H 3.1739 -2.3345 -0.4100
H 2.8951 -1.6750 1.2391
H 3.8530 0.1932 0.5408

Rotational constants (GHz): 0.496, 0.446, 0.247

## O=C(Nc1cnoc1)Nc1ccccc1C(F)F, C11H9F2N3O2

27
C11H9F2N3O2
O -1.0675 -1.4654 2.3317
C -0.6238 -0.9364 1.3323
N 0.3179 -1.5275 0.5343
C 0.8360 -2.7922 0.7998
C 1.8387 -3.4426 0.0346
N 2.1210 -4.6264 0.5122
O 1.3044 -4.7900 1.6130
C 0.5431 -3.6890 1.7774
N -1.0212 0.3284 0.9476
C -0.7415 1.0011 -0.2589
C -0.8762 0.3661 -1.4932
C -0.5975 1.0566 -2.6667
C -0.2157 2.3918 -2.6226
C -0.1056 3.0366 -1.3964
C -0.3550 2.3461 -0.2169
C -0.2086 3.0091 1.1195
F 0.2471 4.2746 0.9907
F -1.4272 3.0865 1.7386
H 0.7140 -1.0085 -0.2284
H 2.3608 -3.0880 -0.8392
H -0.1390 -3.6786 2.6039
H -1.6168 0.7780 1.6231
H -1.2211 -0.6577 -1.5288
H -0.7027 0.5530 -3.6169
H -0.0109 2.9299 -3.5360
H 0.1892 4.0739 -1.3466
H 0.4584 2.4707 1.7917

Rotational constants (GHz): 0.805, 0.210, 0.183

## O=C(N[C@H]1c2ccccc2C[C@H]2CCCN[C@H]21)c1nccnn1, C17H19N5O

42
C17H19N5O
O -2.8319 0.7521 1.1507
C -2.5451 -0.0972 0.3303
N -1.2995 -0.5617 0.1028
C -0.1621 -0.0868 0.8725
C 0.8849 -1.1740 0.9895
C 0.4837 -2.4985 1.1865
C 1.4152 -3.5126 1.3528
C 2.7724 -3.2072 1.3347
C 3.1745 -1.8932 1.1507
C 2.2464 -0.8641 0.9758
C 2.7366 0.5388 0.7371
C 1.6831 1.6123 0.9891
C 2.1325 2.9801 0.4704
C 2.1750 3.0189 -1.0572
C 0.8700 2.5064 -1.6473
N 0.5766 1.1737 -1.1229
C 0.3651 1.2367 0.3180
C -3.6046 -0.7386 -0.5476
N -4.8627 -0.3111 -0.3925
C -5.7393 -0.9071 -1.1795
C -5.3412 -1.8949 -2.0822
N -4.0742 -2.2702 -2.1887
N -3.1857 -1.6724 -1.3982
H -1.1862 -1.2831 -0.5920
H -0.5490 0.1357 1.8711
H -0.5717 -2.7353 1.2144
H 1.0850 -4.5308 1.5019
H 3.5095 -3.9868 1.4662
H 4.2298 -1.6502 1.1382
H 3.0738 0.5996 -0.2985
H 3.6081 0.7298 1.3671
H 1.5024 1.6813 2.0665
H 1.4265 3.7359 0.8250
H 3.1099 3.2364 0.8845
H 2.3544 4.0394 -1.3981
H 2.9964 2.4067 -1.4311
H 0.0653 3.2172 -1.4012
H 0.9405 2.4456 -2.7328
H -0.2643 0.8212 -1.5621
H -0.3833 2.0051 0.5691
H -6.7743 -0.6015 -1.0994
H -6.0425 -2.3954 -2.7336

Rotational constants (GHz): 0.397, 0.173, 0.136